## Bond dissociation enthalpy by substituent, calculated (gas phase, 298.15 K, from a machine-learned potential, ±3 kJ/mol)

substituent: molecule, product, bond dissociation enthalpy (kJ/mol)
methylthio: CSc1ccc2cc(Cc3ccccc3)oc2c1, CSc1[c]c2oc(Cc3ccccc3)cc2cc1 + [H], 479.0
vinyl: C=Cc1ccc2cc(Cc3ccccc3)oc2c1, C=Cc1[c]c2oc(Cc3ccccc3)cc2cc1 + [H], 479.3
aminomethyl: NCc1ccc2cc(Cc3ccccc3)oc2c1, NCc1[c]c2oc(Cc3ccccc3)cc2cc1 + [H], 479.9
ethyl: CCc1ccc2cc(Cc3ccccc3)oc2c1, CCc1[c]c2oc(Cc3ccccc3)cc2cc1 + [H], 480.2
methyl: Cc1ccc2cc(Cc3ccccc3)oc2c1, Cc1[c]c2oc(Cc3ccccc3)cc2cc1 + [H], 480.4
H: c1ccc(Cc2cc3ccccc3o2)cc1, [c]1cccc2cc(Cc3ccccc3)oc12 + [H], 480.5
hydroxymethyl: OCc1ccc2cc(Cc3ccccc3)oc2c1, OCc1[c]c2oc(Cc3ccccc3)cc2cc1 + [H], 481.0
mercapto: Sc1ccc2cc(Cc3ccccc3)oc2c1, Sc1[c]c2oc(Cc3ccccc3)cc2cc1 + [H], 481.3
amino: Nc1ccc2cc(Cc3ccccc3)oc2c1, Nc1[c]c2oc(Cc3ccccc3)cc2cc1 + [H], 483.8
ethynyl: C#Cc1ccc2cc(Cc3ccccc3)oc2c1, C#Cc1[c]c2oc(Cc3ccccc3)cc2cc1 + [H], 486.2
cyano: N#Cc1ccc2cc(Cc3ccccc3)oc2c1, N#Cc1[c]c2oc(Cc3ccccc3)cc2cc1 + [H], 488.5
fluoro: Fc1ccc2cc(Cc3ccccc3)oc2c1, Fc1[c]c2oc(Cc3ccccc3)cc2cc1 + [H], 491.8